Computed isomers of C9H20NO4PS (gas phase, 298.15 K, machine-learned potential, ±0.011 eV)

isomer,ΔH relative to the lowest isomer listed (eV)
CCOC[P@](C)[C@]1(S(C)(=O)=O)CCO[C@@H]1N,0.000
CCOC[P@](C)[C@]1(S(C)(=O)=O)CCO[C@H]1N,0.028
CCOC[P@](C)[C@@]1(S(C)(=O)=O)CCO[C@@H]1N,0.059
CCOC[P@](C)[C@@]1(S(C)(=O)=O)CCO[C@H]1N,0.070